Electron affinities of radicals, computed (isolated molecules, 298.15 K, ±0.5 kcal/mol):

radical: anion | electron affinity (kcal/mol)
- [O]P(=O)(O)Oc1ccc(C=O)o1: O=Cc1ccc(OP(=O)([O-])O)o1 | 100.8